Calculated reaction thermochemistry (gas phase, 298.15 K, from a machine-learned potential, ±0.6 kcal/mol)

{"reaction": "N#Cn1cncn1 + nitric acid, O[N+](=O)[O-] -> N#Cn1cnc([N+](=O)[O-])n1 + water, O", "type": "nitration of the aromatic ring with nitric acid", "heat_of_reaction_kcal_per_mol": -17.6, "gibbs_energy_of_reaction_kcal_per_mol": -16.4}
{"reaction": "NC(=O)C1COC(N)C1 + methane, C -> CC1COC(N)C1 + formamide, NC=O", "type": "exchange of groups with methane", "heat_of_reaction_kcal_per_mol": 9.2, "gibbs_energy_of_reaction_kcal_per_mol": 6.3}